Reaction energies, calculated (isolated molecules, 298.15 K, from a machine-learned potential, ±3 kJ/mol):

reaction                                                                                          reaction enthalpy (kJ/mol)
CCC(=O)c1cccc(OC(C)=O)c1 + water (O) ⇌ acetic acid (CC(=O)O) + CCC(=O)c1cccc(O)c1                 -11.4
CCC(=O)c1cccc(OC(C)=O)c1 + chlorine (ClCl) ⇌ CC(=O)Oc1cccc(C(=O)CCCl)c1 + hydrogen chloride (Cl)  -117.3
CCC(=O)c1cccc(OC(C)=O)c1 + methane (C) ⇌ CC(=O)Oc1cccc(C=O)c1 + propane (CCC)                     37.5
CCC(=O)c1cccc(OC(C)=O)c1 + chlorine (ClCl) ⇌ CCC(=O)c1cccc(OC(=O)CCl)c1 + hydrogen chloride (Cl)  -94.6
CCC(=O)c1cccc(OC(C)=O)c1 + hydroxylamine (NO) ⇌ CCC(=NO)c1cccc(OC(C)=O)c1 + water (O)             -39.5
CCC(=O)c1cccc(OC(C)=O)c1 + hydrogen ([H][H]) ⇌ CCC(O)c1cccc(OC(C)=O)c1                            -53.2
CCC(=O)c1cccc(OC(C)=O)c1 + water (O) ⇌ CCC(O)(O)c1cccc(OC(C)=O)c1                                 -15.3
CCC(=O)c1cccc(OC(C)=O)c1 + chlorine (ClCl) ⇌ CCC(=O)c1cc(OC(C)=O)ccc1Cl + hydrogen chloride (Cl)  -102.3
mercaptocyclohexane (SC1CCCCC1) + chlorine (ClCl) ⇌ SC1CCCCC1Cl + hydrogen chloride (Cl)          -132.3
mercaptocyclohexane (SC1CCCCC1) + chlorine (ClCl) ⇌ SC1CCC(Cl)CC1 + hydrogen chloride (Cl)        -133.6